**Enthalpies of homolysis, calculated (gas phase, 298.15 K, some bonds left out, ±0.5 kcal/mol)**

Nc1cc(C2CC2)n[nH]1:

bond	radicals formed	enthalpy of homolysis (kcal/mol)
N-H	[NH]c1cc(C2CC2)n[nH]1 + hydrogen atom, [H]	83.2
N-H	NC1=CC(C2CC2)=N[N]1 + hydrogen atom, [H]	87.7
C-H	Nc1cc([C]2CC2)n[nH]1 + hydrogen atom, [H]	100.8
C-N	amino radical, [NH2] + [c]1cc(C2CC2)n[nH]1	108.4
C-H	Nc1cc(C2[CH]C2)n[nH]1 + hydrogen atom, [H]	108.5
C-C	Nc1c[c]n[nH]1 + [CH]1CC1	117.7
C-H	Nc1[c]c(C2CC2)n[nH]1 + hydrogen atom, [H]	120.2

O=C(O)C1CN(c2ccccc2)CCO1:

bond	radicals formed	enthalpy of homolysis (kcal/mol)
C-H	O=C(O)[C]1CN(c2ccccc2)CCO1 + hydrogen atom, [H]	88.7
C-C	O=[C]O + [CH]1CN(c2ccccc2)CCO1	89.2
C-H	O=C(O)C1CN(c2ccccc2)[CH]CO1 + hydrogen atom, [H]	91.4
C-H	O=C(O)C1[CH]N(c2ccccc2)CCO1 + hydrogen atom, [H]	91.6
C-N	O=C(O)C1C[N]CCO1 + phenyl radical, [c]1ccccc1	96.2
C-H	O=C(O)C1CN(c2ccccc2)C[CH]O1 + hydrogen atom, [H]	98.5
C-O	O=[C]C1CN(c2ccccc2)CCO1 + hydroxyl radical, [OH]	109.0
C-H	O=C(O)C1CN(c2[c]cccc2)CCO1 + hydrogen atom, [H]	111.4
C-H	O=C(O)C1CN(c2c[c]ccc2)CCO1 + hydrogen atom, [H]	112.6
C-H	O=C(O)C1CN(c2cc[c]cc2)CCO1 + hydrogen atom, [H]	113.6

N#CC(CC(N)=O)OC(F)(F)F:

bond	radicals formed	enthalpy of homolysis (kcal/mol)
C-C	N#C[CH]OC(F)(F)F + [CH2]C(N)=O	79.7
C-O	N#C[CH]CC(N)=O + [O]C(F)(F)F	85.2
C-C	[CH2]C(C#N)OC(F)(F)F + N[C]=O	89.8
C-H	N#C[C](CC(N)=O)OC(F)(F)F + hydrogen atom, [H]	93.1
C-H	N#CC([CH]C(N)=O)OC(F)(F)F + hydrogen atom, [H]	98.7
C-N	N#CC(C[C]=O)OC(F)(F)F + amino radical, [NH2]	101.4
C-O	N#CC([O])CC(N)=O + F[C](F)F	103.6
C-C	[C]#N + NC(=O)C[CH]OC(F)(F)F	112.9
N-H	N#CC(CC([NH])=O)OC(F)(F)F + hydrogen atom, [H]	113.6
C-F	N#CC(CC(N)=O)O[C](F)F + fluorine atom, [F]	127.7

CCC1CCCC(N)N1:

bond	radicals formed	enthalpy of homolysis (kcal/mol)
C-C	ethyl radical, [CH2]C + NC1CCC[CH]N1	82.3
C-N	CCC1CCC[CH]N1 + amino radical, [NH2]	83.1
C-C	methyl radical, [CH3] + [CH2]C1CCCC(N)N1	89.8
C-H	CCC1CCC[C](N)N1 + hydrogen atom, [H]	90.8
C-H	CC[C]1CCCC(N)N1 + hydrogen atom, [H]	91.3
N-H	CCC1CCCC(N)[N]1 + hydrogen atom, [H]	94.5
C-H	CCC1C[CH]CC(N)N1 + hydrogen atom, [H]	98.9
C-H	C[CH]C1CCCC(N)N1 + hydrogen atom, [H]	99.0
C-H	CCC1[CH]CCC(N)N1 + hydrogen atom, [H]	100.6
C-H	[CH2]CC1CCCC(N)N1 + hydrogen atom, [H]	101.0
C-H	CCC1CC[CH]C(N)N1 + hydrogen atom, [H]	101.1
N-H	CCC1CCCC([NH])N1 + hydrogen atom, [H]	101.7

CC(=O)N=CC(F)(F)F:

bond	radicals formed	enthalpy of homolysis (kcal/mol)
C-C	methyl radical, [CH3] + O=[C]N=CC(F)(F)F	69.5
C-N	acetyl radical, C[C]=O + [N]=CC(F)(F)F	76.9
C-C	[CH]=NC(C)=O + F[C](F)F	93.0
C-H	[CH2]C(=O)N=CC(F)(F)F + hydrogen atom, [H]	96.9
C-H	CC(=O)N=[C]C(F)(F)F + hydrogen atom, [H]	100.5
C-F	CC(=O)N=C[C](F)F + fluorine atom, [F]	112.4

CC(C)C1CCCC(C(C)C)C1:

bond	radicals formed	enthalpy of homolysis (kcal/mol)
C-C	isopropyl radical, C[CH]C + CC(C)C1C[CH]CCC1	85.3
C-C	methyl radical, [CH3] + C[CH]C1CCCC(C(C)C)C1	86.9
C-H	C[C](C)C1CCCC(C(C)C)C1 + hydrogen atom, [H]	96.3
C-H	CC(C)[C]1CCCC(C(C)C)C1 + hydrogen atom, [H]	96.7
C-H	CC(C)C1[CH]C(C(C)C)CCC1 + hydrogen atom, [H]	97.7
C-H	CC(C)C1[CH]CCC(C(C)C)C1 + hydrogen atom, [H]	98.7
C-H	CC(C)C1C[CH]CC(C(C)C)C1 + hydrogen atom, [H]	98.8
C-H	[CH2]C(C)C1CCCC(C(C)C)C1 + hydrogen atom, [H]	101.2

OCC#CCCO:

bond	radicals formed	enthalpy of homolysis (kcal/mol)
C-C	[CH2]C#CCO + [CH2]O	76.7
C-O	hydroxyl radical, [OH] + [CH2]C#CCCO	80.9
C-H	O[CH]C#CCCO + hydrogen atom, [H]	83.8
C-H	OCC#C[CH]CO + hydrogen atom, [H]	90.6
C-H	O[CH]CC#CCO + hydrogen atom, [H]	95.8
C-O	[CH2]CC#CCO + hydroxyl radical, [OH]	96.2
O-H	[O]CCC#CCO + hydrogen atom, [H]	106.1
O-H	[O]CC#CCCO + hydrogen atom, [H]	106.1
C-C	[CH2]O + [C]#CCCO	119.2
C-C	[C]#CCO + [CH2]CO	126.2